Conformers of N[C@@H]1N[C@@H]2C[C@@H]3NCCCC[C@@]32S1, computed (isolated molecules, atoms numbered as in the SMILES, hydrogens last, ±0.4 kJ/mol):

| conformer | shape | relative energy (kJ/mol) |
| --- | --- | --- |
| 1 | H14-N1-C2-N3 85° | 0.00 |
| 2 | H14-N1-C2-N3 65° | 4.49 |
| 3 | H14-N1-C2-N3 61° | 11.18 |
| 4 | H14-N1-C2-N3 -93° | 16.29 |